## Calculated conformers (gas phase, atoms numbered as in the SMILES, hydrogens last, ±0.4 kJ/mol)

### C[C@H](COc1conn1)N1c2nn[nH]c2[C@H]2NCS[C@H]21

conformer: shape | energy above the lowest (kJ/mol)
1: C1-C2-C3-O4 66°; C2-C3-O4-C5 -178°; C3-O4-C5-C6 -173°; C1-C2-N10-C11 -175° | 0.0
2: C1-C2-C3-O4 -65°; C2-C3-O4-C5 -173°; C3-O4-C5-C6 -4°; C1-C2-N10-C11 179° | 0.2
3: C1-C2-C3-O4 60°; C2-C3-O4-C5 -177°; C3-O4-C5-C6 0°; C1-C2-N10-C11 50° | 5.1
4: C1-C2-C3-O4 -60°; C2-C3-O4-C5 101°; C3-O4-C5-C6 176°; C1-C2-N10-C11 -173° | 7.0
5: C1-C2-C3-O4 -55°; C2-C3-O4-C5 179°; C3-O4-C5-C6 -176°; C1-C2-N10-C11 -175° | 8.9

### C[C@H](COc1conn1)N1c2nn[nH]c2[C@H]2NCS[C@@H]21

1: C1-C2-C3-O4 -57°; C2-C3-O4-C5 -100°; C3-O4-C5-C6 153°; C1-C2-N10-C11 60° | 0.0
2: C1-C2-C3-O4 176°; C2-C3-O4-C5 -72°; C3-O4-C5-C6 170°; C1-C2-N10-C11 72° | 4.8
3: C1-C2-C3-O4 -53°; C2-C3-O4-C5 -99°; C3-O4-C5-C6 -12°; C1-C2-N10-C11 -165° | 5.5
4: C1-C2-C3-O4 66°; C2-C3-O4-C5 -177°; C3-O4-C5-C6 -177°; C1-C2-N10-C11 -164° | 8.8
5: C1-C2-C3-O4 175°; C2-C3-O4-C5 -72°; C3-O4-C5-C6 169°; C1-C2-N10-C11 -72° | 9.4

### C[C@H](COc1conn1)N1c2nn[nH]c2[C@@H]2NCS[C@H]21

1: C1-C2-C3-O4 179°; C2-C3-O4-C5 -87°; C3-O4-C5-C6 118°; C1-C2-N10-C11 -155° | 0.0
2: C1-C2-C3-O4 177°; C2-C3-O4-C5 -67°; C3-O4-C5-C6 165°; C1-C2-N10-C11 48° | 5.3
3: C1-C2-C3-O4 -50°; C2-C3-O4-C5 -177°; C3-O4-C5-C6 -180°; C1-C2-N10-C11 -164° | 6.9
4: C1-C2-C3-O4 178°; C2-C3-O4-C5 178°; C3-O4-C5-C6 171°; C1-C2-N10-C11 -155° | 7.0
5: C1-C2-C3-O4 -47°; C2-C3-O4-C5 -140°; C3-O4-C5-C6 -166°; C1-C2-N10-C11 -158° | 7.7

### C[C@H](COc1conn1)N1c2nn[nH]c2[C@@H]2NCS[C@@H]21

1: C1-C2-C3-O4 178°; C2-C3-O4-C5 102°; C3-O4-C5-C6 29°; C1-C2-N10-C11 77° | 0.0
2: C1-C2-C3-O4 -61°; C2-C3-O4-C5 -91°; C3-O4-C5-C6 156°; C1-C2-N10-C11 52° | 0.2
3: C1-C2-C3-O4 -54°; C2-C3-O4-C5 -78°; C3-O4-C5-C6 144°; C1-C2-N10-C11 -28° | 6.8
4: C1-C2-C3-O4 -56°; C2-C3-O4-C5 -169°; C3-O4-C5-C6 159°; C1-C2-N10-C11 -69° | 10.5
5: C1-C2-C3-O4 -54°; C2-C3-O4-C5 -172°; C3-O4-C5-C6 -1°; C1-C2-N10-C11 -68° | 11.2

### C[C@H](COc1n[nH]cc1CN(C(=O)O)c1cc[nH]c1)CC(N)=O

1: C1-C2-C3-O4 170°; C2-C3-O4-C5 144°; C3-O4-C5-N6 9°; C8-C9-C10-N11 -10°; C9-C10-N11-C12 -93° | 0.0
2: C1-C2-C3-O4 61°; C2-C3-O4-C5 173°; C3-O4-C5-N6 45°; C8-C9-C10-N11 -155°; C9-C10-N11-C12 -95°; hydrogen bond N18-H···O23 2.26 Å | 3.1
3: C1-C2-C3-O4 170°; C2-C3-O4-C5 158°; C3-O4-C5-N6 10°; C8-C9-C10-N11 -54°; C9-C10-N11-C12 -90° | 6.0
4: C1-C2-C3-O4 172°; C2-C3-O4-C5 179°; C3-O4-C5-N6 -4°; C8-C9-C10-N11 18°; C9-C10-N11-C12 -99° | 10.4

### C[C@H](COc1nn(C(=O)CBr)nc1F)CN(C)c1ccccc1

1: C1-C2-C3-O4 -65°; C2-C3-O4-C5 -173°; C3-O4-C5-N6 -4°; N6-N7-C8-O9 -6°; N7-C8-C10-Br11 -81° | 0.0
2: C1-C2-C3-O4 -70°; C2-C3-O4-C5 -125°; C3-O4-C5-N6 -24°; N6-N7-C8-O9 177°; N7-C8-C10-Br11 87° | 2.1
3: C1-C2-C3-O4 -63°; C2-C3-O4-C5 180°; C3-O4-C5-N6 1°; N6-N7-C8-O9 -179°; N7-C8-C10-Br11 -180° | 7.4
4: C1-C2-C3-O4 -63°; C2-C3-O4-C5 -179°; C3-O4-C5-N6 -2°; N6-N7-C8-O9 180°; N7-C8-C10-Br11 -177° | 7.5
5: C1-C2-C3-O4 60°; C2-C3-O4-C5 -103°; C3-O4-C5-N6 -1°; N6-N7-C8-O9 5°; N7-C8-C10-Br11 81° | 12.0